Electron affinities of radicals (computed, isolated molecules, 298.15 K, ±0.02 eV)

radical: anion | electron affinity (eV)
COC(=O)[CH]C(N)CSC: COC(=O)[CH-]C(N)CSC | 1.944
COC(=O)CC([NH])CSC: COC(=O)CC([NH-])CSC | 1.319